Computed geometry and vibrations of Cc1ccc(S(=O)(=O)N[C@H](Cl)S(=O)(=O)[C@H]2CCCS2)c(F)c1, C12H15ClFNO4S3 (isolated molecules, Å, at the energy minimum):

Frequencies (harmonic, cm-1): 18, 26, 30, 35, 45, 63, 88, 94, 115, 132, 155, 171, 191, 200, 216, 224, 251, 262, 278, 284, 310, 320, 328, 366, 392, 436, 458, 483, 504, 513, 529, 535, 548, 560, 578, 592, 609, 679, 687, 699, 726, 743, 768, 794, 819, 835, 862, 881, 898, 906, 913, 961, 984, 993, 1027, 1046, 1063, 1067, 1099, 1134, 1149, 1166, 1168, 1173, 1181, 1210, 1212, 1232, 1255, 1269, 1273, 1283, 1302, 1307, 1326, 1344, 1372, 1381, 1408, 1418, 1448, 1472, 1487, 1492, 1498, 1503, 1509, 1528, 1626, 1665, 3044, 3058, 3073, 3079, 3110, 3111, 3113, 3126, 3130, 3136, 3147, 3191, 3197, 3217, 3536
Zero-point energy: 170.8 kcal/mol
Entropy at 298.15 K (vibrations below 60 cm^-1 counted as 60): 653.4 J/(mol K)
Rotational constants (GHz): 0.296, 0.192, 0.155

37
Cc1ccc(S(=O)(=O)N[C@H](Cl)S(=O)(=O)[C@H]2CCCS2)c(F)c1 C12H15ClFNO4S3
C 3.400 -0.389 -3.204
C 1.953 -0.497 -2.820
C 1.251 -1.687 -3.004
C -0.078 -1.800 -2.618
C -0.730 -0.713 -2.047
S -2.421 -0.842 -1.590
O -3.141 0.165 -2.287
O -2.769 -2.222 -1.657
N -2.502 -0.419 -0.010
C -2.253 -1.323 1.041
Cl -3.550 -1.318 2.267
S -0.654 -1.081 1.901
O -0.433 -2.244 2.707
O 0.282 -0.732 0.870
C -0.864 0.313 3.030
C 0.520 0.827 3.438
C 0.955 1.844 2.387
C -0.243 2.740 2.090
S -1.743 1.719 2.312
C -0.021 0.466 -1.863
F -0.628 1.511 -1.278
C 1.298 0.590 -2.239
H 3.644 0.617 -3.540
H 4.038 -0.619 -2.349
H 3.645 -1.089 -4.000
H 1.748 -2.535 -3.454
H -0.625 -2.721 -2.752
H -2.430 0.570 0.192
H -2.174 -2.336 0.648
H -1.430 -0.090 3.866
H 0.411 1.305 4.412
H 1.230 0.007 3.543
H 1.797 2.438 2.742
H 1.255 1.322 1.482
H -0.231 3.120 1.072
H -0.312 3.575 2.784
H 1.807 1.528 -2.069